**Bond dissociation enthalpies, computed (isolated molecules, 298.15 K, some bonds left out, ±1.9 kJ/mol)**

C[N+](C)([O-])CCCC#N

bond	radicals formed	bond dissociation enthalpy (kJ/mol)
C-C	[CH2]CC[N+](C)(C)[O-] + [C]#N	510.1
C-H	[CH2][N+](C)([O-])CCCC#N + [H] (hydrogen atom)	427.3
C-H	C[N+](C)([O-])[CH]CCC#N + [H] (hydrogen atom)	418.0
C-H	C[N+](C)([O-])C[CH]CC#N + [H] (hydrogen atom)	413.5
C-H	C[N+](C)([O-])CC[CH]C#N + [H] (hydrogen atom)	389.7
C-C	[CH2][N+](C)(C)[O-] + [CH2]CC#N	387.7
C-C	[CH2]C[N+](C)(C)[O-] + [CH2]C#N	351.6

CC(CC#N)ON=O

bond	radicals formed	bond dissociation enthalpy (kJ/mol)
C-C	[CH2]C(C)ON=O + [C]#N	504.9
C-H	[CH2]C(CC#N)ON=O + [H] (hydrogen atom)	432.1
C-H	CC([CH]C#N)ON=O + [H] (hydrogen atom)	395.7
C-O	C[CH]CC#N + [O]N=O	254.6
N-O	CC([O])CC#N + [N]=O	175.3

CC(=O)NCCOO

bond	radicals formed	bond dissociation enthalpy (kJ/mol)
N-H	CC(=O)[N]CCOO + [H] (hydrogen atom)	456.9
C-N	CC([NH])=O + [CH2]COO	425.3
C-N	C[C]=O (acetyl radical) + [NH]CCOO	421.2
C-H	[CH2]C(=O)NCCOO + [H] (hydrogen atom)	413.0
C-H	CC(=O)N[CH]COO + [H] (hydrogen atom)	407.8
C-C	[CH3] (methyl radical) + O=[C]NCCOO	380.0
O-H	CC(=O)NCCO[O] + [H] (hydrogen atom)	375.5
C-O	[CH2]CNC(C)=O + [O]O	318.2
O-O	CC(=O)NCC[O] + [OH] (hydroxyl radical)	202.2